## Computed bond dissociation enthalpies of C=CCOC=Cc1ccccc1 (isolated molecules, 298.15 K, ±0.5 kcal/mol)

bond	radicals formed	bond dissociation enthalpy (kcal/mol)
C-C	vinyl radical, [CH]=C + [CH2]OC=Cc1ccccc1	98.2
C-O	allyl radical, [CH2]C=C + [O]C=Cc1ccccc1	41.8
C-O	C=CC[O] + [CH]=Cc1ccccc1	100.4
C-C	[CH]=COCC=C + phenyl radical, [c]1ccccc1	116.9
C-H	[CH]=CCOC=Cc1ccccc1 + hydrogen atom, [H]	111.6
C-H	C=[C]COC=Cc1ccccc1 + hydrogen atom, [H]	108.9
C-H	C=C[CH]OC=Cc1ccccc1 + hydrogen atom, [H]	82.5
C-H	C=CCO[C]=Cc1ccccc1 + hydrogen atom, [H]	108.7
C-H	C=CCOC=[C]c1ccccc1 + hydrogen atom, [H]	104.4
C-H	C=CCOC=Cc1[c]cccc1 + hydrogen atom, [H]	111.8
C-H	C=CCOC=Cc1c[c]ccc1 + hydrogen atom, [H]	112.3
C-H	C=CCOC=Cc1cc[c]cc1 + hydrogen atom, [H]	112.8